Molecules relaxed and distorted, calculated positions (Å). Atoms in the order of the SMILES, hydrogens last

C=C[C@@H](Nc1ccc(OC)cc1)C(=O)O:

274.3 kcal/mol higher:
atom x y z
C1 -3.785 -2.200 0.718
C2 -2.789 -2.004 1.326
C3 -1.456 -1.484 0.609
N4 -1.273 -0.046 1.109
C5 -0.273 0.675 0.633
C6 -0.231 1.962 0.583
C7 0.645 2.640 -0.203
C8 1.839 2.051 -0.924
O9 2.574 2.846 -1.499
C10 3.505 2.183 -2.305
C11 1.755 0.731 -1.122
C12 0.666 -0.172 -0.384
C13 -0.571 -2.453 1.256
O14 -0.120 -3.642 0.800
O15 0.336 -2.042 2.486
H16 -3.904 -2.625 -0.535
H17 -4.646 -2.718 1.025
H18 -2.678 -1.784 2.431
H19 -1.573 -1.854 -0.205
H20 -1.936 0.423 1.454
H21 -0.999 2.366 1.032
H22 0.697 3.820 -0.097
H23 4.192 3.079 -2.873
H24 3.198 1.614 -3.148
H25 4.204 1.613 -1.940
H26 2.377 0.199 -1.625
H27 0.842 -1.176 -0.395
H28 -0.245 -1.038 2.696

Relaxed:
atom x y z
C1 -3.817 -2.439 0.575
C2 -2.827 -1.955 1.321
C3 -1.490 -1.564 0.764
N4 -1.177 -0.202 1.175
C5 -0.230 0.521 0.405
C6 -0.238 1.920 0.466
C7 0.695 2.663 -0.226
C8 1.672 2.027 -0.996
O9 2.549 2.848 -1.637
C10 3.556 2.223 -2.408
C11 1.691 0.642 -1.062
C12 0.739 -0.107 -0.364
C13 -0.438 -2.538 1.315
O14 -0.220 -3.607 0.822
O15 0.182 -2.106 2.420
H16 -3.704 -2.570 -0.492
H17 -4.760 -2.724 1.018
H18 -2.949 -1.841 2.392
H19 -1.492 -1.686 -0.322
H20 -2.017 0.338 1.317
H21 -0.985 2.424 1.066
H22 0.688 3.743 -0.184
H23 4.155 3.025 -2.825
H24 3.123 1.633 -3.218
H25 4.185 1.582 -1.789
H26 2.432 0.119 -1.647
H27 0.784 -1.185 -0.435
H28 -0.111 -1.186 2.547

C[C@@H](O)/C=C/C(=O)P(C)C:

Relaxed:
atom x y z
C1 -1.570 -1.876 -2.162
C2 -0.147 -1.364 -2.307
O3 -0.139 -0.494 -3.421
C4 0.309 -0.705 -1.039
C5 0.590 0.595 -0.910
C6 1.067 1.201 0.353
O7 1.602 2.295 0.344
P8 0.857 0.236 1.941
C9 -0.972 0.407 2.093
C10 1.406 1.541 3.095
H11 -1.648 -2.560 -1.319
H12 -2.244 -1.036 -1.999
H13 -1.869 -2.397 -3.069
H14 0.514 -2.219 -2.495
H15 0.762 -0.203 -3.575
H16 0.416 -1.365 -0.183
H17 0.515 1.274 -1.751
H18 -1.295 1.443 1.989
H19 -1.468 -0.201 1.338
H20 -1.270 0.039 3.074
H21 0.934 2.497 2.876
H22 2.485 1.661 3.016
H23 1.166 1.230 4.110

36.7 kcal/mol higher:
atom x y z
C1 -1.532 -1.882 -2.148
C2 -0.223 -1.467 -2.269
O3 -0.158 -0.582 -3.463
C4 0.320 -0.715 -1.042
C5 0.624 0.561 -0.916
C6 1.075 1.283 0.359
O7 1.618 2.298 0.332
P8 0.857 0.212 1.873
C9 -0.962 0.416 2.075
C10 1.420 1.589 3.061
H11 -1.650 -2.518 -1.277
H12 -2.264 -0.995 -2.019
H13 -1.871 -2.402 -3.087
H14 0.518 -2.215 -2.431
H15 0.833 -0.204 -3.633
H16 0.459 -1.329 -0.228
H17 0.538 1.192 -1.783
H18 -1.369 1.516 1.900
H19 -1.501 -0.224 1.271
H20 -1.346 0.063 3.088
H21 0.941 2.530 2.902
H22 2.482 1.636 2.953
H23 1.199 1.229 4.044

C[Si](C)(C)C/C(=N\O)[Si](C)(C)C:

Relaxed:
atom x y z
C1 -0.127 0.656 -2.349
Si2 0.077 1.843 -0.924
C3 1.856 2.422 -0.857
C4 -1.047 3.315 -1.138
C5 -0.312 0.989 0.734
C6 -0.858 -0.398 0.598
N7 -2.044 -0.655 0.181
O8 -2.747 0.544 -0.127
Si9 0.164 -1.915 1.047
C10 -0.746 -3.461 0.561
C11 0.468 -1.862 2.888
C12 1.798 -1.791 0.146
H13 0.057 1.168 -3.295
H14 -1.135 0.243 -2.373
H15 0.577 -0.175 -2.279
H16 2.540 1.579 -0.744
H17 2.018 3.100 -0.017
H18 2.129 2.952 -1.769
H19 -0.834 3.836 -2.072
H20 -0.919 4.029 -0.322
H21 -2.089 2.997 -1.150
H22 0.596 0.972 1.339
H23 -1.045 1.618 1.247
H24 -3.600 0.204 -0.406
H25 -0.946 -3.473 -0.510
H26 -0.160 -4.347 0.812
H27 -1.704 -3.526 1.077
H28 -0.471 -1.926 3.439
H29 0.968 -0.938 3.183
H30 1.101 -2.695 3.200
H31 2.471 -2.588 0.466
H32 2.296 -0.840 0.347
H33 1.666 -1.880 -0.932

252.1 kcal/mol higher:
atom x y z
C1 -0.068 0.787 -2.399
Si2 -0.029 1.834 -1.016
C3 1.926 2.286 -0.893
C4 -0.957 3.355 -1.162
C5 -0.368 1.052 0.587
C6 -0.930 -0.395 0.460
N7 -2.036 -0.615 0.269
O8 -2.720 0.530 -0.094
Si9 0.255 -1.885 1.159
C10 -0.800 -3.542 0.772
C11 0.421 -1.795 2.831
C12 1.679 -1.801 0.037
H13 0.028 1.375 -3.456
H14 -1.375 -0.037 -2.454
H15 0.543 -0.209 -2.191
H16 2.527 1.724 -0.742
H17 1.971 3.029 -0.166
H18 2.214 2.785 -1.643
H19 -0.901 3.859 -1.930
H20 -0.703 3.965 -0.271
H21 -2.137 2.992 -1.236
H22 0.490 1.121 1.298
H23 -0.962 1.700 1.222
H24 -3.491 0.225 -0.477
H25 -1.074 -3.531 -0.610
H26 -0.334 -4.334 0.903
H27 -1.774 -3.445 0.981
H28 -0.653 -1.991 3.329
H29 1.092 -0.887 3.202
H30 1.127 -2.655 3.057
H31 2.385 -2.527 0.508
H32 2.461 -0.966 0.220
H33 1.772 -1.997 -1.087

CN(C)[C@H]1CC[C@H](CC#N)CC1:

50.6 kcal/mol higher:
atom x y z
C1 -0.254 2.538 2.010
N2 -0.784 1.966 0.766
C3 -2.220 2.154 0.955
C4 -0.355 0.723 0.487
C5 -1.000 0.228 -0.827
C6 -0.617 -1.246 -1.134
C7 0.919 -1.240 -1.314
C8 1.410 -2.668 -1.744
C9 1.104 -3.680 -0.802
N10 0.747 -4.499 -0.007
C11 1.564 -0.769 -0.015
C12 1.131 0.552 0.388
H13 0.861 2.661 1.875
H14 -0.647 3.570 2.197
H15 -0.342 1.938 2.798
H16 -2.432 3.202 1.168
H17 -2.738 1.945 0.004
H18 -2.639 1.522 1.658
H19 -0.715 -0.011 1.304
H20 -2.095 0.132 -0.644
H21 -0.740 0.898 -1.700
H22 -1.119 -1.463 -2.222
H23 -0.912 -1.873 -0.420
H24 1.192 -0.645 -2.175
H25 0.920 -3.013 -2.655
H26 2.440 -2.655 -1.898
H27 1.314 -1.581 0.789
H28 2.769 -0.833 -0.149
H29 1.474 1.317 -0.360
H30 1.680 0.892 1.408

Relaxed:
atom x y z
C1 -0.169 2.559 2.007
N2 -0.791 2.062 0.787
C3 -2.234 2.178 0.929
C4 -0.383 0.684 0.492
C5 -1.043 0.186 -0.792
C6 -0.580 -1.215 -1.180
C7 0.933 -1.285 -1.328
C8 1.403 -2.683 -1.743
C9 1.064 -3.704 -0.750
N10 0.785 -4.494 0.047
C11 1.592 -0.819 -0.038
C12 1.136 0.582 0.353
H13 0.906 2.657 1.886
H14 -0.568 3.546 2.228
H15 -0.367 1.906 2.872
H16 -2.477 3.195 1.231
H17 -2.739 1.985 -0.013
H18 -2.637 1.490 1.689
H19 -0.698 0.021 1.322
H20 -2.126 0.170 -0.685
H21 -0.807 0.894 -1.590
H22 -1.066 -1.517 -2.109
H23 -0.893 -1.929 -0.412
H24 1.233 -0.608 -2.134
H25 0.945 -2.971 -2.690
H26 2.485 -2.696 -1.884
H27 1.341 -1.523 0.762
H28 2.679 -0.834 -0.142
H29 1.454 1.306 -0.402
H30 1.625 0.854 1.287